## Enthalpies of isomers, calculated (isolated molecules, 298.15 K, machine-learned potential, ±0.013 eV)

### C10H18F2

{"isomer": "CC[C@@H]1CCCCC[C@H]1C(F)F", "relative_enthalpy_ev": 0.053}
{"isomer": "CC[C@@H]1CCCCC[C@@H]1C(F)F", "relative_enthalpy_ev": 0.000}

### C18H27N3OS2

{"isomer": "CS[C@@]1(/N=C\\[C@@]23CCCN[C@@H]2CCCCO3)CCc2cscc2N1", "relative_enthalpy_ev": 0.511}
{"isomer": "CS[C@@]1(/N=C/[C@]23CCCN[C@H]2CCCCO3)CCc2cscc2N1", "relative_enthalpy_ev": 0.097}
{"isomer": "CS[C@@]1(/N=C/[C@@]23CCCN[C@@H]2CCCCO3)CCc2cscc2N1", "relative_enthalpy_ev": 0.022}
{"isomer": "CS[C@@]1(/N=C/[C@@]23CCCN[C@H]2CCCCO3)CCc2cscc2N1", "relative_enthalpy_ev": 0.000}

### C7H3F3N4O6S

{"isomer": "N#Cc1nc(S[C@@H]2OOC[C@]2(OC(F)(F)F)[N+](=O)[O-])no1", "relative_enthalpy_ev": 0.012}
{"isomer": "N#Cc1nc(S[C@@H]2OOC[C@@]2(OC(F)(F)F)[N+](=O)[O-])no1", "relative_enthalpy_ev": 0.000}